Geometry (calculated, gas phase, Å, at the energy minimum)

31
C11H12N4O4
H 0.464 0.499 1.477
O 2.701 -3.275 1.173
H 2.608 -1.030 -1.184
H 0.857 -0.747 2.687
C -1.282 2.391 -1.860
H -1.986 -3.039 1.909
H -3.229 4.576 -0.428
O -0.873 -2.358 3.436
C 1.791 -0.536 -0.659
H 4.209 -1.802 2.035
H 2.079 0.493 -0.452
H 0.258 -3.231 0.276
C -1.977 2.739 -0.679
H -2.012 2.198 0.247
C -1.222 -2.332 2.281
O -0.092 -1.843 -1.175
C 1.418 -1.316 0.603
C 0.554 -0.568 1.658
C -0.668 -1.406 1.242
H -2.524 4.996 -2.828
N -2.248 4.204 -2.279
O 3.503 -1.244 1.684
C 2.578 -2.079 1.167
H 0.723 -0.635 -2.592
N -1.450 3.286 -2.829
C 0.531 -0.630 -1.521
N -0.463 1.284 -2.149
H -1.483 -0.856 0.772
C -2.591 3.923 -0.996
N -0.363 0.490 -1.193
C 0.191 -2.151 0.175
SMILES: O=C[C@H]1C[C@]2(C(=O)O)C[C@H](/N=N/c3cc[nH]n3)O[C@H]12

20
C10H9N
H -0.588 0.562 -2.656
H 2.192 -2.432 -3.721
H 1.415 -1.430 -0.076
H -1.647 -0.309 2.379
C -0.271 -0.238 -1.985
H -1.162 -0.809 -1.718
N 0.199 1.270 4.315
C 0.677 -1.104 -2.682
C 0.718 -0.680 0.275
H 0.570 -1.555 2.175
H 1.238 0.913 -1.017
C 0.331 0.383 -0.706
C -1.104 1.318 1.118
C -0.624 1.376 -0.121
C 0.248 -0.758 1.518
H -1.789 2.075 1.477
C 1.487 -1.809 -3.229
C -0.737 0.228 2.089
H -0.939 2.188 -0.767
C -0.211 0.812 3.335
SMILES: C#CC[C@@H]1C=C[C@@H](C#N)C=C1

19
C6H9N3O
C -0.766 1.301 -0.720
H -0.936 2.309 -1.102
N 1.184 -2.397 0.533
H -1.438 0.637 -1.269
H -1.819 -0.774 0.769
H 0.896 1.022 -2.075
H -1.697 -0.031 2.371
C 0.998 -0.486 -0.617
H 2.252 -3.242 -0.981
H -2.112 1.740 0.888
C -1.224 -0.103 1.395
H 1.345 1.598 -0.479
C 0.681 0.913 -1.013
H -0.422 1.876 1.338
C -1.131 1.275 0.763
C 0.688 -1.166 0.575
N 1.689 -1.327 -1.388
N 1.773 -2.424 -0.654
O 0.038 -0.721 1.666
SMILES: C1CCc2n[nH]nc2OC1

23
C9H11N3
H 1.925 -1.412 -2.121
C -1.323 -1.269 -1.507
H 2.236 0.129 0.231
C -0.301 2.017 1.512
C 1.111 -2.036 -1.749
H -1.321 3.573 2.321
C -1.150 0.401 -0.017
C 0.141 -0.105 -0.266
N 1.691 -2.979 -0.785
H 0.951 -3.563 -0.412
H 2.055 -2.467 0.008
C 1.000 1.524 1.275
H -1.835 -1.939 -2.177
H -2.392 1.829 1.041
H 0.315 3.641 2.556
C -1.391 1.458 0.861
N -2.027 -0.323 -0.784
H -3.017 -0.184 -0.824
H 0.746 -2.611 -2.601
H 1.830 1.977 1.801
N -0.482 3.034 2.461
C 0.010 -1.174 -1.222
C 1.226 0.480 0.399
SMILES: NCc1c[nH]c2cc(N)ccc12

27
C9H17N
H -1.260 2.078 1.087
C 0.323 -0.920 0.492
H -0.559 -1.437 0.100
C -1.544 2.067 -1.551
H 0.783 -3.640 0.013
H 0.690 0.824 1.686
H -1.142 2.205 -2.548
C -0.167 0.221 1.373
H 0.788 1.305 -2.089
H 2.197 -3.812 1.049
C 1.155 -1.925 1.279
H 2.272 -2.784 -0.376
H 0.991 -0.975 -1.569
C 1.099 -0.329 -0.698
H 0.562 -2.292 2.120
H -3.131 2.586 -0.227
N -0.805 1.204 -0.774
C -1.178 1.084 0.624
H 1.181 1.827 -0.460
C 0.617 1.082 -1.037
H -0.629 -0.163 2.284
H 2.016 -1.405 1.709
H -2.169 0.626 0.670
C 1.631 -3.106 0.444
H -3.200 3.284 -1.938
C -2.685 2.684 -1.205
H 2.166 -0.289 -0.457
SMILES: C=CN1CCC(CC)CC1

27
C8H16N2O
H 0.462 -2.667 0.302
H 1.046 0.570 -1.834
H -1.423 0.304 -2.928
C 0.216 -1.677 -0.084
O 0.341 -1.053 2.210
N -1.006 0.132 -2.027
H -1.422 1.952 0.827
H 1.496 1.390 2.368
C 0.751 -1.550 -1.503
H 1.837 -1.674 -1.511
H -0.871 -1.604 -0.099
H 0.336 -2.370 -2.091
H -2.262 1.625 -1.358
H 1.875 -0.713 0.868
H -1.734 0.235 0.623
C 0.400 -0.236 -2.198
C 0.354 0.808 0.793
H 0.537 0.091 3.925
C -1.237 1.298 -1.181
C 0.777 -0.672 0.899
H -1.035 0.188 3.092
C 0.046 0.132 2.954
H 0.620 -0.340 -3.262
H -0.578 2.135 -1.460
N 0.507 1.265 2.186
H 1.047 1.377 0.172
C -1.079 1.052 0.316
SMILES: C1CNCC[C@H]2NCO[C@H]2C1